Heats of reaction (calculated, gas phase, 298.15 K, ±0.5 to 1 kcal/mol)

reaction,type,ΔH (kcal/mol)
N=COC(CN)C(Br)CBr → C=CC(CN)OC=N + BrBr,reverse of the addition of bromine to the C=C bond,29.8
CCC(CN)OC=N → C=CC(CN)OC=N + [H][H],reverse of the hydrogenation of the C=C bond,31.3
CC(Br)C(CN)OC=N → C=CC(CN)OC=N + Br,reverse of the addition of hydrogen bromide to the C=C bond,19.6
N=COC(CN)CCO → C=CC(CN)OC=N + O,reverse of the addition of water to the C=C bond,10.3
O=CCc1cc([SiH3])on1 + [H][H] → OCCc1cc([SiH3])on1,reverse of the loss of hydrogen from the alcohol,-20.0
O=[N+]([O-])c1c(CCO)noc1[SiH3] + O → OCCc1cc([SiH3])on1 + O[N+](=O)[O-],reverse of the nitration of the aromatic ring with nitric acid,26.0
OCC(Cl)c1cc([SiH3])on1 + Cl → OCCc1cc([SiH3])on1 + ClCl,reverse of the chlorination of a saturated carbon,28.2
CC(=O)N(C)CN + CS → CN(CN)C(=O)CS + C,reverse of the exchange of groups with methane,-1.8
CN(C(=O)CS)C(N)Cl + Cl → CN(CN)C(=O)CS + ClCl,reverse of the chlorination of a saturated carbon,33.2
NCN(CCl)C(=O)CS + Cl → CN(CN)C(=O)CS + ClCl,reverse of the chlorination of a saturated carbon,31.0
CNCN + O=C(O)CS → CN(CN)C(=O)CS + O,reverse of the hydrolysis of the C(=O)-N bond,-7.4
CS(=O)(=O)C1CCC(O)(C#N)C(F)C1 → CS(=O)(=O)C1CCC(=O)C(F)C1 + C#N,reverse of the addition of hydrogen cyanide to the carbonyl group,14.9
CS(=O)(=O)C1CCC(=O)C(F)C1Cl + Cl → CS(=O)(=O)C1CCC(=O)C(F)C1 + ClCl,reverse of the chlorination of a saturated carbon,26.4
COC1(O)CCC(S(C)(=O)=O)CC1F → CS(=O)(=O)C1CCC(=O)C(F)C1 + CO,reverse of the addition of methanol to the carbonyl group,12.8
CS(=O)(=O)C1CCC(O)C(F)C1 → CS(=O)(=O)C1CCC(=O)C(F)C1 + [H][H],reverse of the hydrogenation of the C=O bond,20.6
C#CC1CC(Cl)CC(Cl)C1 + Cl → C#CC1CCCC(Cl)C1 + ClCl,reverse of the chlorination of a saturated carbon,30.9
C#C + CC1CCCC(Cl)C1 → C#CC1CCCC(Cl)C1 + C,reverse of the exchange of groups with methane,-6.2
C#CC1C=CCCC1 + Cl → C#CC1CCCC(Cl)C1,reverse of the loss of hydrogen chloride,-17.3
C#CC1CCCC(O)C1 + Cl → C#CC1CCCC(Cl)C1 + O,reverse of the exchange of chlorine for hydroxyl,-5.8
Nc1ccc(-c2nc(CC(=O)O)ncc2Cl)cc1 + Cl → Nc1ccc(-c2ccnc(CC(=O)O)n2)cc1 + ClCl,reverse of the chlorination of the aromatic ring,24.6
Nc1ccc(-c2ccnc(C(Cl)C(=O)O)n2)cc1 + Cl → Nc1ccc(-c2ccnc(CC(=O)O)n2)cc1 + ClCl,reverse of the chlorination of a saturated carbon,23.5
CNC(=O)Cc1nccc(-c2ccc(N)cc2)n1 + O → Nc1ccc(-c2ccnc(CC(=O)O)n2)cc1 + CN,reverse of the condensation of the acid with methylamine,7.8
Nc1ccc(-c2cc([N+](=O)[O-])nc(CC(=O)O)n2)cc1 + O → Nc1ccc(-c2ccnc(CC(=O)O)n2)cc1 + O[N+](=O)[O-],reverse of the nitration of the aromatic ring with nitric acid,26.7
COc1nc(C(=O)O)c([N+](=O)[O-])[nH]1 + O → COc1nc(C(=O)O)c[nH]1 + O[N+](=O)[O-],reverse of the nitration of the aromatic ring with nitric acid,21.5
COc1nc(C)c[nH]1 + O=CO → COc1nc(C(=O)O)c[nH]1 + C,reverse of the exchange of groups with methane,-10.0
COc1nc(C(=O)O)c(Cl)[nH]1 + Cl → COc1nc(C(=O)O)c[nH]1 + ClCl,reverse of the chlorination of the aromatic ring,24.1
COc1ncc[nH]1 + O=C=O → COc1nc(C(=O)O)c[nH]1,reverse of the loss of carbon dioxide,2.4
NC(=O)C1CCC(Cc2ccc([N+](=O)[O-])cc2)CC1 + O → NC(=O)C1CCC(Cc2ccccc2)CC1 + O[N+](=O)[O-],reverse of the nitration of the aromatic ring with nitric acid,31.1
CC1CCC(Cc2ccccc2)CC1 + NC=O → NC(=O)C1CCC(Cc2ccccc2)CC1 + C,reverse of the exchange of groups with methane,-7.9
NC(=O)C1CCC(Cc2ccccc2[N+](=O)[O-])CC1 + O → NC(=O)C1CCC(Cc2ccccc2)CC1 + O[N+](=O)[O-],reverse of the nitration of the aromatic ring with nitric acid,28.2
CC1CCC(C(N)=O)CC1 + Cc1ccccc1 → NC(=O)C1CCC(Cc2ccccc2)CC1 + C,reverse of the exchange of groups with methane,-3.2